Reaction enthalpies from bond strengths, computed (gas phase, 298.15 K, bond dissociation enthalpies in kJ/mol, ±2 kJ/mol)

CCOC1CC1C=O + hydrogen peroxide, OO → O=CC1CC1O + CCOO
Broken: C-O in CCOC1CC1C=O 401, O-O in hydrogen peroxide, OO 210
Formed: C-O in O=CC1CC1O 438, O-O in CCOO 185
ΔH = 611 - 623 = -12 kJ/mol